**Enthalpies of isomers (calculated, isolated molecules, 298.15 K)**

**C5H7F2NO2 (±0.5 kcal/mol)**

isomer: ΔH relative to the lowest isomer listed (kcal/mol)
- CC(=O)C[C@H](N=O)C(F)F: 60.0
- COC(=O)N1C[C@H]1C(F)F: 29.1
- CO[C@](O)(CC#N)C(F)F: 21.0
- C=C[C@H](NC(F)F)C(=O)O: 8.5
- C=C(C)N(C(=O)O)C(F)F: 0.0

**C10H13NO (±0.2 kcal/mol)**

- CC#C[C@H]1C[C@@H]1/C=C/NC(C)=O: 1.8
- CC#C[C@H]1C[C@H]1/C=C/NC(C)=O: 1.4
- CC#C[C@H]1C[C@H]1/C=C\NC(C)=O: 0.9
- CC#C[C@H]1C[C@@H]1/C=C\NC(C)=O: 0.0

**C13H13FO (±0.2 kcal/mol)**

- C=CC(C=C)O/C=C/c1ccc(F)cc1: 1.1
- C=CC(C=C)O/C=C\c1ccc(F)cc1: 0.0

**C8H14ClN3S (±0.6 kcal/mol)**

- CC(C)[C@H](C)CSc1nc(Cl)n[nH]1: 7.0
- CN[C@H](Cl)C(C)(C)Cc1cnsn1: 0.0

**C9H18N2O2 (±0.2 kcal/mol)**

- CC(C)(C)ON[C@H]1C[C@@H]2NC[C@H]2O1: 31.2
- CC(C)(C)ON[C@H]1C[C@H]2NC[C@H]2O1: 0.2
- CC(C)(C)ON[C@H]1C[C@@H]2NC[C@@H]2O1: 0.0

**C5H8ClNO2 (±0.4 kcal/mol)**

- O=[N+]([O-])[C@H]1CC[C@@H]1CCl: 82.0
- O=[N+]([O-])[C@H]1CCC[C@@H]1Cl: 65.0
- O=C[C@H]1CN(Cl)CCO1: 52.5
- COC(Cl)(CC#N)OC: 29.5
- O=C1C[C@H](Cl)CCN1O: 28.9
- NC(=O)[C@H](Cl)C[C@@H]1CO1: 22.7
- COC(=O)C/N=C/CCl: 21.9
- CN(/C=C/Cl)CC(=O)O: 19.9
- NC[C@H](O)/C=C/C(=O)Cl: 19.9
- CC(=O)NC/C(O)=C/Cl: 8.1
- NC[C@H]1C[C@H](Cl)OC1=O: 0.4
- NC(=O)CC[C@H](Cl)C=O: 0.0

**C4H8N2O3S (±0.5 kcal/mol)**

- CS(=O)(=O)[C@](O)(C#N)CN: 4.2
- CS(=O)(=O)/C=N/CC(N)=O: 0.0

**C5H9BO4S (±0.5 kcal/mol)**

- CS(=O)(=O)[C@H]1C=C(B(O)O)C1: 46.5
- CS(=O)(=O)CC=C=CB(O)O: 43.2
- C=C(/C=C/S(C)(=O)=O)B(O)O: 39.1
- C[S@](=O)/C=C\C(=O)CB(O)O: 37.9
- O=C(C[C@H]1CO1)SCB(O)O: 30.3
- C=C[C@H](OC(=O)CS)B(O)O: 19.3
- CSCOC(=O)/C=C\B(O)O: 14.5
- CC(=O)CC(=S)OCB(O)O: 14.4
- C=C[C@H](S)OC(=O)CB(O)O: 12.9
- CSCC(=O)/C=C(\O)B(O)O: 11.6
- CSCC(=O)C(=O)CB(O)O: 11.5
- CS[C@H]1COC(=O)[C@@H]1B(O)O: 0.0